Reaction enthalpies from bond strengths (calculated, isolated molecules, 298.15 K, bond dissociation enthalpies in kJ/mol, machine-learned potential, ±1.9 kJ/mol)

OCc1ncccc1F + hydrogen ([H][H]) -> 2-hydroxymethylpyridine (OCc1ccccn1) + hydrogen fluoride (F)
Broken: C-F in OCc1ncccc1F 524.8, H-H in hydrogen ([H][H]) 435.4
Formed: C-H in 2-hydroxymethylpyridine (OCc1ccccn1) 473.8, F-H in hydrogen fluoride (F) 570.3
ΔH = 960.2 - 1044.1 = -83.9 kJ/mol

C=CC(=C)F + ammonia (N) -> NF + 1,3-butadiene (C=CC=C)
Broken: F-C in C=CC(=C)F 487.9, N-H in ammonia (N) 448.6
Formed: F-N in NF 291.8, C-H in 1,3-butadiene (C=CC=C) 424.1
ΔH = 936.5 - 715.9 = 220.6 kJ/mol